# Reaction enthalpies from bond strengths (computed, isolated molecules, 298.15 K, bond dissociation enthalpies in kJ/mol, machine-learned potential, ±2 kJ/mol)

ClC=Cc1ccc(Cl)cc1 + Cl (hydrogen chloride) -> ClCl (chlorine) + ClC=Cc1ccccc1
Broken: Cl-C in ClC=Cc1ccc(Cl)cc1 406.2, Cl-H in Cl (hydrogen chloride) 431.1
Formed: Cl-Cl in ClCl (chlorine) 242.0, C-H in ClC=Cc1ccccc1 473.0
ΔH = 837.3 - 715.0 = 122.3 kJ/mol

CCc1nc(C(C)=O)c[nH]1 + N (ammonia) -> CN (methylamine) + CCc1nc(C=O)c[nH]1
Broken: C-C in CCc1nc(C(C)=O)c[nH]1 365.1, N-H in N (ammonia) 448.6
Formed: C-N in CN (methylamine) 352.4, C-H in CCc1nc(C=O)c[nH]1 383.9
ΔH = 813.7 - 736.3 = 77.4 kJ/mol